Calculated enthalpies of isomers (isolated molecules, 298.15 K, from a machine-learned potential, ±0.3 kcal/mol)

**C11H11N7O2S**

| isomer | relative enthalpy (kcal/mol) |
| --- | --- |
| C#CCC(=O)N(C)c1c(/C=N/O)n[nH]c1Sc1c[nH]nn1 | 0.0 |
| C#CCC(=O)N(C)c1c(/C=N\O)n[nH]c1Sc1c[nH]nn1 | 2.7 |

**C8H10F2O2**

| isomer | relative enthalpy (kcal/mol) |
| --- | --- |
| C=CO[C@@H](/C=C/C(F)F)C(C)=O | 0.0 |
| C=CO[C@@H](/C=C\C(F)F)C(C)=O | 1.7 |